Computed positions (Å), relaxed positions (Å), forces (kcal/mol/Å, ±0.2) and work on the way back, half of force times distance (kcal/mol), distorted molecules. Atoms in the order of the SMILES, hydrogens last

## CN(C)[C@@H]1C[C@@H]1CN

atom,x (Å),y (Å),z (Å),x0 (Å),y0 (Å),z0 (Å),Fx (kcal/mol/Å),Fy (kcal/mol/Å),Fz (kcal/mol/Å),work (kcal/mol)
C1,-1.714,1.731,-0.518,-1.714,1.731,-0.518,1.1,0.0,0.2,0.0
N2,-0.985,0.516,-0.204,-0.985,0.516,-0.204,-19.5,-19.0,15.1,0.0
C3,-1.795,-0.376,0.611,-1.795,-0.376,0.611,-5.8,-0.3,-1.3,0.0
C4,0.247,0.823,0.456,0.247,0.823,0.456,-87.9,-26.4,30.3,0.0
C5,1.207,1.011,-0.507,1.405,1.245,-0.401,177.2,206.3,74.7,45.6
C6,1.422,-0.097,0.283,1.422,-0.097,0.283,-4.7,-99.4,14.1,0.0
C7,1.321,-1.347,-0.544,1.321,-1.347,-0.544,-8.4,-16.6,15.6,0.0
N8,0.960,-2.491,0.300,0.960,-2.491,0.300,-0.3,-4.7,-3.4,0.0
H9,-1.095,2.382,-1.132,-1.095,2.382,-1.132,0.2,0.6,-0.4,0.0
H10,-2.009,2.285,0.387,-2.009,2.285,0.387,0.2,0.1,-0.2,0.0
H11,-2.618,1.481,-1.072,-2.618,1.481,-1.072,1.0,-0.2,0.2,0.0
H12,-2.098,0.096,1.559,-2.098,0.096,1.559,0.0,-0.1,0.1,0.0
H13,-2.699,-0.646,0.065,-2.699,-0.646,0.065,-0.6,-0.5,1.0,0.0
H14,-1.227,-1.278,0.832,-1.227,-1.278,0.832,0.2,0.3,-0.4,0.0
H15,0.157,1.309,1.429,0.157,1.309,1.429,5.9,8.8,-7.1,0.0
H16,2.064,2.021,-0.047,2.064,2.021,-0.047,-50.2,-57.8,-33.8,0.0
H17,1.224,1.235,-1.467,1.224,1.235,-1.467,-16.4,-0.1,-99.3,0.0
H18,2.074,-0.177,1.144,2.074,-0.177,1.144,7.0,9.4,-7.2,0.0
H19,2.266,-1.493,-1.081,2.266,-1.493,-1.081,0.6,1.9,0.5,0.0
H20,0.536,-1.211,-1.286,0.536,-1.211,-1.286,-0.2,-0.3,0.4,0.0
H21,1.706,-2.682,0.956,1.706,-2.682,0.956,0.4,-0.3,0.4,0.0
H22,0.860,-3.322,-0.267,0.860,-3.322,-0.267,0.1,-1.5,0.7,0.0

Sum of the work: 45.6 kcal/mol. Energy above the relaxed shape: 55.6 kcal/mol

## Cc1ccc(N(CC#N)C(=O)O)cc1

atom,x (Å),y (Å),z (Å),x0 (Å),y0 (Å),z0 (Å),Fx (kcal/mol/Å),Fy (kcal/mol/Å),Fz (kcal/mol/Å),work (kcal/mol)
C1,-1.846,0.833,3.262,-1.824,0.847,3.275,8.1,6.7,9.6,0.2
C2,-1.120,0.575,1.973,-1.099,0.596,1.984,22.3,36.4,6.5,0.7
C3,-0.146,1.494,1.511,-0.122,1.473,1.523,-7.5,-14.5,8.5,0.1
C4,0.538,1.233,0.328,0.546,1.237,0.326,14.3,45.1,21.8,0.1
C5,0.235,0.132,-0.377,0.239,0.110,-0.422,4.8,-50.1,-59.7,1.9
N6,0.961,-0.146,-1.611,0.965,-0.155,-1.627,2.3,5.4,-5.5,0.0
C7,2.227,-0.880,-1.526,2.214,-0.880,-1.526,-9.4,19.4,-3.3,0.1
C8,1.991,-2.270,-1.198,2.003,-2.298,-1.186,-13.6,-90.0,27.0,1.3
N9,1.776,-3.399,-0.897,1.814,-3.404,-0.907,13.4,72.6,-20.1,0.2
C10,0.444,0.003,-2.878,0.427,-0.006,-2.872,-38.3,17.1,46.9,0.4
O11,0.966,-0.354,-3.881,0.963,-0.352,-3.900,18.2,-9.9,-32.8,0.3
O12,-0.794,0.623,-2.851,-0.772,0.605,-2.825,47.2,-15.0,79.7,1.7
C13,-0.719,-0.792,0.018,-0.731,-0.783,0.024,-7.4,9.9,13.2,0.1
C14,-1.384,-0.531,1.205,-1.396,-0.532,1.216,-23.5,-30.4,-1.6,0.1
H15,-1.698,0.028,3.990,-1.687,0.014,3.965,-2.8,-0.1,-6.1,0.1
H16,-1.479,1.748,3.751,-1.463,1.751,3.760,-2.9,-5.7,-6.6,-0.1
H17,-2.905,0.958,3.077,-2.895,0.958,3.104,-5.6,-1.5,1.6,0.0
H18,0.100,2.376,2.090,0.120,2.354,2.103,-2.7,-1.6,-0.3,0.0
H19,1.303,1.919,-0.051,1.297,1.927,-0.035,-8.3,-5.9,4.9,0.0
H20,2.736,-0.832,-2.488,2.726,-0.817,-2.483,-1.6,3.1,0.9,0.0
H21,2.842,-0.410,-0.762,2.832,-0.427,-0.753,2.3,-2.2,1.0,0.0
H22,-1.035,0.665,-3.723,-1.053,0.677,-3.744,-24.3,5.2,-78.8,1.1
H23,-0.981,-1.656,-0.569,-0.956,-1.665,-0.559,4.6,-0.8,-3.2,0.0
H24,-2.170,-1.225,1.540,-2.150,-1.228,1.559,10.3,6.8,-3.6,0.1

Sum of the work: 8.5 kcal/mol. Energy above the relaxed shape: 8.3 kcal/mol